Proton affinities, computed (gas phase, 298.15 K, ±0.02 eV):

**CSCCC(C)OC(C)=O**

{"ion_formed": "C[SH+]CCC(C)OC(C)=O", "atom": "S", "proton_affinity_ev": 9.249}
{"ion_formed": "CSCCC(C)OC(C)=[OH+]", "atom": "O", "proton_affinity_ev": 8.867}
{"ion_formed": "CSCCC(C)[OH+]C(C)=O", "atom": "O", "proton_affinity_ev": 8.478}

**CC(C)c1ncc(C#N)cn1**

{"ion_formed": "CC(C)c1ncc(C#N)c[nH+]1", "atom": "N", "proton_affinity_ev": 9.001}
{"ion_formed": "CC(C)c1ncc(C#[NH+])cn1", "atom": "N", "proton_affinity_ev": 8.141}

**C=CC=COCC(=C)C(C)(C)C**

{"ion_formed": "C=CC=C[OH+]CC(=C)C(C)(C)C", "atom": "O", "proton_affinity_ev": 8.412}

**COC1CCCC(C)N1**

{"ion_formed": "COC1CCCC(C)[NH2+]1", "atom": "N", "proton_affinity_ev": 9.898}

**NC(=O)C1CCSC1**

{"ion_formed": "NC(=[OH+])C1CCSC1", "atom": "O", "proton_affinity_ev": 9.370}
{"ion_formed": "NC(=O)C1CC[SH+]C1", "atom": "S", "proton_affinity_ev": 9.011}